## Computed reaction enthalpies from bond strengths (gas phase, 298.15 K, bond dissociation enthalpies in kJ/mol, machine-learned potential, ±2 kJ/mol)

CC(=O)COC(=O)c1cccc(O)c1 + hydrogen peroxide (OO) → Oc1cccc(O)c1 + CC(=O)COC(=O)O: ΔH -272.9 kJ/mol
  broken: C-C in CC(=O)COC(=O)c1cccc(O)c1 456.7, O-O in hydrogen peroxide (OO) 209.5
  formed: C-O in Oc1cccc(O)c1 467.1, C-O in CC(=O)COC(=O)O 472.0

C#Cc1cc(CN)on1 + water (O) → C#Cc1cc(O)on1 + methylamine (CN): ΔH 47.4 kJ/mol
  broken: C-C in C#Cc1cc(CN)on1 435.9, O-H in water (O) 496.4
  formed: C-O in C#Cc1cc(O)on1 497.1, C-H in methylamine (CN) 387.8

C#CCC1=CC(=O)OC1=O + hydrogen ([H][H]) → propyne (C#CC) + O=C1C=CC(=O)O1: ΔH -25.7 kJ/mol
  broken: C-C in C#CCC1=CC(=O)OC1=O 419.4, H-H in hydrogen ([H][H]) 435.4
  formed: C-H in propyne (C#CC) 382.9, C-H in O=C1C=CC(=O)O1 497.6

Cc1ccncc1C1CC1 + hydrogen sulfide (S) → methanethiol (CS) + 3-cyclopropylpyridine (c1cncc(C2CC2)c1): ΔH 31.2 kJ/mol
  broken: C-C in Cc1ccncc1C1CC1 427.9, S-H in hydrogen sulfide (S) 380.5
  formed: C-S in methanethiol (CS) 311.1, C-H in 3-cyclopropylpyridine (c1cncc(C2CC2)c1) 466.1